Effects of one substituent, calculated (gas phase)

Length of the C-C bond:

substituent: molecule | length of the C-C bond (Å)
- methylsulfonyl: CC(=O)c1cccc(CS(C)(=O)=O)c1 | 1.498
- methylthio: CSCc1cccc(C(C)=O)c1 | 1.500
- H: CC(=O)c1cccc(C)c1 | 1.503
- allyl: C=CCCc1cccc(C(C)=O)c1 | 1.503
- tert-butyl: CC(=O)c1cccc(CC(C)(C)C)c1 | 1.503
- cyanomethyl: CC(=O)c1cccc(CCC#N)c1 | 1.504
- chloromethyl: CC(=O)c1cccc(CCCl)c1 | 1.505
- carboxymethyl: CC(=O)c1cccc(CCC(=O)O)c1 | 1.506
- acetamido: CC(=O)NCc1cccc(C(C)=O)c1 | 1.508
- 4-cyanophenyl: CC(=O)c1cccc(Cc2ccc(C#N)cc2)c1 | 1.510

Length of the C:C bond:

substituent: molecule | length of the C:C bond (Å)
- tert-butyl: COc1coc(C(C)(C)C)n1 | 1.353
- methyl: COc1coc(C)n1 | 1.353
- ethyl: CCc1nc(OC)co1 | 1.353
- hydroxy: COc1coc(O)n1 | 1.354
- chloro: COc1coc(Cl)n1 | 1.355
- bromo: COc1coc(Br)n1 | 1.355
- mercapto: COc1coc(S)n1 | 1.356
- cyano: COc1coc(C#N)n1 | 1.361
- methoxycarbonyl: COC(=O)c1nc(OC)co1 | 1.362
- acetyl: COc1coc(C(C)=O)n1 | 1.362
- carboxy: COc1coc(C(=O)O)n1 | 1.363
- nitro: COc1coc([N+](=O)[O-])n1 | 1.363

Length of the N:O bond:

substituent: molecule | length of the N:O bond (Å)
- formyl: N#Cc1cc(C=O)no1 | 1.373
- carboxy: N#Cc1cc(C(=O)O)no1 | 1.374
- ethynyl: C#Cc1cc(C#N)on1 | 1.378
- acetoxy: CC(=O)Oc1cc(C#N)on1 | 1.381
- chloro: N#Cc1cc(Cl)no1 | 1.385
- aminomethyl: N#Cc1cc(CN)no1 | 1.387
- bromo: N#Cc1cc(Br)no1 | 1.387
- benzyl: N#Cc1cc(Cc2ccccc2)no1 | 1.389
- ethyl: CCc1cc(C#N)on1 | 1.389
- isopropyl: CC(C)c1cc(C#N)on1 | 1.390
- methoxy: COc1cc(C#N)on1 | 1.393
- methylthio: CSc1cc(C#N)on1 | 1.395